**Bond dissociation enthalpy by substituent, computed (isolated molecules, 298.15 K, machine-learned potential, ±0.02 eV)**

substituent: molecule; product; bond dissociation enthalpy (eV)
dimethylamino: CN(C)C(NC(=O)c1ccccc1)S(C)(=O)=O; CN(C)C([N]C(=O)c1ccccc1)S(C)(=O)=O + [H]; 4.634
acetamido: CC(=O)NC(NC(=O)c1ccccc1)S(C)(=O)=O; CC(=O)NC([N]C(=O)c1ccccc1)S(C)(=O)=O + [H]; 4.652
methoxycarbonyl: COC(=O)C(NC(=O)c1ccccc1)S(C)(=O)=O; COC(=O)C([N]C(=O)c1ccccc1)S(C)(=O)=O + [H]; 4.716
H: CS(=O)(=O)CNC(=O)c1ccccc1; CS(=O)(=O)C[N]C(=O)c1ccccc1 + [H]; 4.720
carboxy: CS(=O)(=O)C(NC(=O)c1ccccc1)C(=O)O; CS(=O)(=O)C([N]C(=O)c1ccccc1)C(=O)O + [H]; 4.795

4-cyanophenyl: N#Cc1ccc(CCCO)cc1; N#Cc1ccc([CH]CCO)cc1 + [H]; 3.823
mercapto: OCCCS; OCC[CH]S + [H]; 4.056
chloromethyl: OCCCCCl; OCC[CH]CCl + [H]; 4.216
allyl: C=CCCCCO; C=CC[CH]CCO + [H]; 4.292
H: 1-propanol (CCCO); [CH2]CCO + [H]; 4.402